## Computed reaction enthalpies from bond strengths (gas phase, 298.15 K, bond dissociation enthalpies in kcal/mol, ±0.5 kcal/mol)

O=[N+]([O-])C1CCCSC1 + Cl (hydrogen chloride) → O=[N+]([O-])C1CCCSC1Cl + [H][H] (hydrogen)
Broken: C-H in O=[N+]([O-])C1CCCSC1 93.4, Cl-H in Cl (hydrogen chloride) 103.0
Formed: C-Cl in O=[N+]([O-])C1CCCSC1Cl 75.9, H-H in [H][H] (hydrogen) 104.1
ΔH = 196.4 - 180.0 = 16.4 kcal/mol

O=[N+]([O-])C1CCNCS1 + O (water) → OC1CCNCS1 + O=[NH+][O-]
Broken: C-N in O=[N+]([O-])C1CCNCS1 51.3, O-H in O (water) 118.6
Formed: C-O in OC1CCNCS1 88.4, N-H in O=[NH+][O-] 70.4
ΔH = 169.9 - 158.8 = 11.1 kcal/mol

O=[N+]([O-])C1CCSN1 + ClCl (chlorine) → O=[N+]([O-])C1CC(Cl)SN1 + Cl (hydrogen chloride)
Broken: C-H in O=[N+]([O-])C1CCSN1 90.0, Cl-Cl in ClCl (chlorine) 57.8
Formed: C-Cl in O=[N+]([O-])C1CC(Cl)SN1 72.5, H-Cl in Cl (hydrogen chloride) 103.0
ΔH = 147.8 - 175.5 = -27.7 kcal/mol

O=[N+]([O-])C1CNCO1 + CCl (chloromethane) → CC1NCC([N+](=O)[O-])O1 + Cl (hydrogen chloride)
Broken: C-H in O=[N+]([O-])C1CNCO1 96.7, C-Cl in CCl (chloromethane) 83.6
Formed: C-C in CC1NCC([N+](=O)[O-])O1 91.0, H-Cl in Cl (hydrogen chloride) 103.0
ΔH = 180.3 - 194.0 = -13.7 kcal/mol

O=[N+]([O-])C1NCCCS1 + [H][H] (hydrogen) → O=[NH+][O-] + C1CNCSC1
Broken: N-C in O=[N+]([O-])C1NCCCS1 51.2, H-H in [H][H] (hydrogen) 104.1
Formed: N-H in O=[NH+][O-] 70.4, C-H in C1CNCSC1 90.5
ΔH = 155.3 - 160.9 = -5.6 kcal/mol